Isomers, computed (isolated molecules, 298.15 K)

**C7H12O3S (±0.2 kcal/mol)**

| isomer | enthalpy above the lowest of these (kcal/mol) |
| --- | --- |
| COC(=O)[C@@H]1CC[C@@H]1[S@@](C)=O | 2.9 |
| COC(=O)[C@@H]1CC[C@@H]1[S@](C)=O | 2.4 |
| COC(=O)[C@@H]1CC[C@H]1[S@@](C)=O | 0.8 |
| COC(=O)[C@@H]1CC[C@H]1[S@](C)=O | 0.0 |

**C13H13FN4O4S (±0.3 kcal/mol)**

| isomer | enthalpy above the lowest of these (kcal/mol) |
| --- | --- |
| O=C(Oc1nnon1)[C@@H]1C[C@H](O[C@@H](F)c2cccnc2)CCS1 | 2.4 |
| O=C(Oc1nnon1)[C@@H]1C[C@H](O[C@H](F)c2cccnc2)CCS1 | 1.6 |
| O=C(Oc1nnon1)[C@@H]1C[C@@H](O[C@H](F)c2cccnc2)CCS1 | 0.3 |
| O=C(Oc1nnon1)[C@@H]1C[C@@H](O[C@@H](F)c2cccnc2)CCS1 | 0.0 |

**C8H11NO2 (±0.5 kcal/mol)**

| isomer | enthalpy above the lowest of these (kcal/mol) |
| --- | --- |
| C#CCOC(=O)NCC1CC1 | 37.9 |
| CC(=O)c1cc(C(C)C)on1 | 12.3 |
| C=C(C)CC(=O)/N=C/C(C)=O | 8.3 |
| C=C[C@@H]1C(=O)N[C@H]1CC(C)=O | 3.5 |
| CO[C@@H]1C[C@@H](C#N)CCC1=O | 0.0 |

**C4H8N2O2 (±0.18 kcal/mol)**

| isomer | enthalpy above the lowest of these (kcal/mol) |
| --- | --- |
| N[C@@H]1N[C@@H]1CC(=O)O | 0.8 |
| N[C@@H]1N[C@H]1CC(=O)O | 0.0 |

**C11H7N7O (±0.8 kcal/mol)**

| isomer | enthalpy above the lowest of these (kcal/mol) |
| --- | --- |
| O=C(Nc1ccccn1)c1cnnc2ncnnc12 | 21.8 |
| O=C(Nc1nnc2cncnc2n1)c1ccncc1 | 0.0 |

**C5H9NO2S (±0.4 kcal/mol)**

| isomer | enthalpy above the lowest of these (kcal/mol) |
| --- | --- |
| O=C(CS)/N=C/CCO | 22.8 |
| CO/C=N/C(=O)CSC | 21.9 |
| CSCNC(=O)CC=O | 9.1 |
| CC(=O)CNC(=O)CS | 0.0 |